## Electron affinities of radicals (computed, gas phase, 298.15 K, machine-learned potential, ±0.4 kcal/mol)

radical	anion	electron affinity (kcal/mol)
CCC(C)P([O])(=O)O	CCC(C)P(=O)([O-])O	96.5
[CH2]C(=O)CC(C)CCN	[CH2-]C(=O)CC(C)CCN	48.9
CC(=O)[CH]C(C)CCN	CC(=O)[CH-]C(C)CCN	48.5
CC(=O)CC(C)CC[NH]	CC(=O)CC(C)CC[NH-]	29.1
O=C([CH]Br)CCO	O=C([CH-]Br)CCO	60.1
O=C([CH]CO)CBr	O=C([CH-]CO)CBr	58.8
[O]CCC(=O)CBr	O=C(CBr)CC[O-]	61.4
C=C=CC[S]	C=C=CC[S-]	50.6
C=CCN(C)C=CC[O]	C=CCN(C)C=CC[O-]	43.2
[SiH3]OC[S]	[SiH3]OC[S-]	52.0